**Bond lengths and angles (calculated, isolated molecules, atoms numbered as in the SMILES, hydrogens last)**

CP(C)[C@@H]1CSC[C@@H](Br)C1:

| bond | length (Å) |
| --- | --- |
| C1-P2 | 1.840 |
| P2-C3 | 1.837 |
| P2-C4 | 1.867 |
| C4-C5 | 1.526 |
| C5-S6 | 1.806 |
| S6-C7 | 1.809 |
| C7-C8 | 1.513 |
| C8-Br9 | 1.963 |
| C8-C10 | 1.520 |
| C10-C4 | 1.537 |

| angle | value (degrees) |
| --- | --- |
| C1-P2-C3 | 98.5 |
| C1-P2-C4 | 97.6 |
| C3-P2-C4 | 99.6 |
| P2-C4-C5 | 113.6 |
| P2-C4-C10 | 110.5 |
| C5-C4-C10 | 110.5 |
| C4-C5-S6 | 113.1 |
| C5-S6-C7 | 96.9 |
| S6-C7-C8 | 110.5 |
| C7-C8-Br9 | 108.2 |
| C7-C8-C10 | 113.3 |
| Br9-C8-C10 | 108.3 |
| C8-C10-C4 | 112.8 |

CP(C)[C@@H]1CSC[C@H](Br)C1:

| bond | length (Å) |
| --- | --- |
| C1-P2 | 1.839 |
| P2-C3 | 1.838 |
| P2-C4 | 1.861 |
| C4-C5 | 1.525 |
| C5-S6 | 1.808 |
| S6-C7 | 1.807 |
| C7-C8 | 1.513 |
| C8-Br9 | 1.964 |
| C8-C10 | 1.519 |
| C10-C4 | 1.533 |

| angle | value (degrees) |
| --- | --- |
| C1-P2-C3 | 98.1 |
| C1-P2-C4 | 99.3 |
| C3-P2-C4 | 99.3 |
| P2-C4-C5 | 109.8 |
| P2-C4-C10 | 109.6 |
| C5-C4-C10 | 110.9 |
| C4-C5-S6 | 112.7 |
| C5-S6-C7 | 97.6 |
| S6-C7-C8 | 110.3 |
| C7-C8-Br9 | 108.3 |
| C7-C8-C10 | 113.3 |
| Br9-C8-C10 | 108.5 |
| C8-C10-C4 | 112.4 |

COC(=O)c1ncc(NC(=O)[C@@H]2Cc3nnoc3C2)nn1:

| bond | length (Å) |
| --- | --- |
| C1-O2 | 1.433 |
| O2-C3 | 1.331 |
| C3=O4 | 1.201 |
| C3-C5 | 1.506 |
| C5:N6 | 1.339 |
| N6:C7 | 1.317 |
| C7:C8 | 1.408 |
| C8-N9 | 1.388 |
| N9-C10 | 1.374 |
| C10=O11 | 1.213 |
| C10-C12 | 1.515 |
| C12-C13 | 1.575 |
| C13-C14 | 1.489 |
| C14:N15 | 1.368 |
| N15:N16 | 1.243 |
| N16:O17 | 1.524 |
| O17:C18 | 1.310 |
| C18-C19 | 1.487 |
| C8:N20 | 1.328 |
| N20:N21 | 1.326 |
| N21:C5 | 1.327 |
| C19-C12 | 1.555 |
| C18:C14 | 1.348 |

| angle | value (degrees) |
| --- | --- |
| C1-O2-C3 | 114.0 |
| O2-C3-O4 | 125.2 |
| O2-C3-C5 | 111.8 |
| O4-C3-C5 | 123.0 |
| C3-C5-N6 | 116.0 |
| C3-C5-N21 | 117.6 |
| N6-C5-N21 | 126.4 |
| C5-N6-C7 | 116.1 |
| N6-C7-C8 | 119.1 |
| C7-C8-N9 | 125.5 |
| C7-C8-N20 | 121.5 |
| N9-C8-N20 | 113.0 |
| C8-N9-C10 | 127.8 |
| N9-C10-O11 | 123.2 |

C[S@@](=O)c1ccc(C(=O)O)cc1:

| bond | length (Å) |
| --- | --- |
| C1-S2 | 1.801 |
| S2=O3 | 1.479 |
| S2-C4 | 1.793 |
| C4:C5 | 1.387 |
| C5:C6 | 1.391 |
| C6:C7 | 1.393 |
| C7-C8 | 1.484 |
| C8=O9 | 1.205 |
| C8-O10 | 1.348 |
| C7:C11 | 1.396 |
| C11:C12 | 1.385 |
| C12:C4 | 1.393 |

| angle | value (degrees) |
| --- | --- |
| C1-S2-O3 | 106.3 |
| C1-S2-C4 | 95.7 |
| O3-S2-C4 | 107.0 |
| S2-C4-C5 | 118.0 |
| S2-C4-C12 | 120.4 |
| C5-C4-C12 | 121.6 |
| C4-C5-C6 | 119.1 |
| C5-C6-C7 | 119.9 |
| C6-C7-C8 | 121.8 |
| C6-C7-C11 | 120.5 |
| C8-C7-C11 | 117.7 |
| C7-C8-O9 | 124.6 |
| C7-C8-O10 | 112.9 |
| O9-C8-O10 | 122.5 |

CN(CB(O)O)[C@@H]1S[C@@H](CO)CC[C@@H]1F:

| bond | length (Å) |
| --- | --- |
| C1-N2 | 1.459 |
| N2-C3 | 1.459 |
| C3-B4 | 1.581 |
| B4-O5 | 1.360 |
| B4-O6 | 1.367 |
| N2-C7 | 1.439 |
| C7-S8 | 1.856 |
| S8-C9 | 1.822 |
| C9-C10 | 1.524 |
| C10-O11 | 1.410 |
| C9-C12 | 1.525 |
| C12-C13 | 1.527 |
| C13-C14 | 1.516 |
| C14-F15 | 1.395 |
| C14-C7 | 1.520 |

| angle | value (degrees) |
| --- | --- |
| C1-N2-C3 | 110.6 |
| C1-N2-C7 | 114.9 |
| C3-N2-C7 | 112.7 |
| N2-C3-B4 | 117.1 |
| C3-B4-O5 | 121.6 |
| C3-B4-O6 | 120.9 |
| O5-B4-O6 | 117.4 |
| N2-C7-S8 | 113.0 |
| N2-C7-C14 | 114.1 |
| S8-C7-C14 | 110.8 |
| C7-S8-C9 | 98.2 |
| S8-C9-C10 | 111.3 |
| S8-C9-C12 | 111.5 |
| C10-C9-C12 | 113.5 |